Tautomers, calculated (gas phase, 298.15 K, ±0.014 to 0.03 eV)

tautomer A	tautomer B	ΔH (A to B) (eV)	ΔG (A to B) (eV)	B at equilibrium (%)
CS(=O)(=O)c1cc(=N)cc(CO)[nH]1	CS(=O)(=O)c1cc(N)cc(CO)n1	-0.774	-0.777	>99
CC(C)CC(=O)NC1=CC(=S)CC=C1	CC(C)CC(=O)Nc1cccc(S)c1	-0.992	-0.985	>99
CC(C)C=C(O)NC1=CC=CC(=S)C1	CC(C)CC(=O)Nc1cccc(S)c1	-1.998	-1.982	>99
CC(C)CC(O)=NC1=CC=CC(=S)C1	CC(C)CC(=O)Nc1cccc(S)c1	-1.437	-1.440	>99
CC(C)CC(=O)N=C1C=C(S)C=CC1	CC(C)CC(=O)Nc1cccc(S)c1	-1.301	-1.287	>99
C=C(O)OCOC(=O)c1cccc(C(=O)O)c1	CC(=O)OCOC(=O)c1cccc(C(=O)O)c1	-1.098	-1.150	>99
O=C[SiH2]C=[N+]([O-])O	O=C[SiH2]C[N+](=O)[O-]	-0.404	-0.410	>99
N=C(O)c1cc([N+](=O)[O-])[nH]n1	NC(=O)c1cc([N+](=O)[O-])[nH]n1	-0.560	-0.581	>99
NC(=O)C1=CC(=[N+]([O-])O)N=N1	NC(=O)c1cc([N+](=O)[O-])[nH]n1	-1.060	-1.076	>99
N=C(O)C1=CC([N+](=O)[O-])N=N1	NC(=O)c1cc([N+](=O)[O-])[nH]n1	-1.894	-1.892	>99
NC(=O)c1cc([N+](=O)[O-])n[nH]1	NC(=O)c1cc([N+](=O)[O-])[nH]n1	-0.019	-0.004	53
OCC1(C(O)=CC2CNNC2)CCCS1	O=C(CC1CNNC1)C1(CO)CCCS1	-0.334	-0.362	>99